Relaxed molecules: computed positions (Å); atoms in the order of the SMILES, hydrogens last

19
C6H8F2O3
C 2.551 -1.702 -1.802
C 1.545 -1.412 -0.737
O 1.767 -1.274 0.437
O 0.299 -1.316 -1.258
C -0.681 -0.931 -0.317
C -0.511 0.510 0.122
O 0.231 1.273 -0.443
C -1.332 0.911 1.327
C -1.576 2.394 1.373
F -2.450 2.738 0.391
F -2.158 2.720 2.557
H 3.513 -1.905 -1.346
H 2.226 -2.548 -2.404
H 2.626 -0.836 -2.456
H -0.661 -1.579 0.561
H -1.645 -1.033 -0.815
H -2.291 0.390 1.344
H -0.776 0.609 2.216
H -0.677 2.990 1.249

Bonds of each atom but hydrogen, with their lengths:
C1: C2 1.493, H12 1.084, H13 1.088, H14 1.088
C2: C1 1.493, O3 1.203, O4 1.354
O3: C2 1.203
O4: C2 1.354, C5 1.412
C5: O4 1.412, C6 1.516, H15 1.091, H16 1.090
C6: C5 1.516, O7 1.205, C8 1.512
O7: C6 1.205
C8: C6 1.512, C9 1.504, H17 1.092, H18 1.091
C9: C8 1.504, F10 1.359, F11 1.359, H19 1.086
F10: C9 1.359
F11: C9 1.359

Double bonds: C2=O3, C6=O7

SMILES: CC(=O)OCC(=O)CC(F)F

---

15
C2H6NO5P
N 0.788 -2.883 0.054
C -0.222 -1.858 0.102
C 0.282 -0.442 -0.035
O 1.434 -0.119 -0.167
O -0.740 0.450 -0.003
P -0.433 2.042 0.172
O -0.131 2.397 1.544
O -1.741 2.659 -0.433
O 0.606 2.363 -0.949
H 1.297 -2.836 -0.818
H 1.467 -2.740 0.788
H -0.962 -2.014 -0.685
H -0.772 -1.911 1.042
H -2.242 3.118 0.247
H 1.370 1.773 -0.860

Bonds of each atom but hydrogen, with their lengths:
N1: C2 1.440, H10 1.011, H11 1.010
C2: N1 1.440, C3 1.509, H12 1.091, H13 1.090
C3: C2 1.509, O4 1.204, O5 1.357
O4: C3 1.204
O5: C3 1.357, P6 1.631
P6: O5 1.631, O7 1.449, O8 1.568, O9 1.562
O7: P6 1.449
O8: P6 1.568, H14 0.961
O9: P6 1.562, H15 0.969

Double bonds: C3=O4, P6=O7

SMILES: NCC(=O)OP(=O)(O)O